## Bonds broken and formed, calculated (isolated molecules, 298.15 K, bond dissociation enthalpies in kJ/mol, machine-learned potential, ±2 kJ/mol)

NCC(O)CO[N+](=O)[O-] + O (water) -> OO (hydrogen peroxide) + NCCCO[N+](=O)[O-]: ΔH 274.1 kJ/mol
  broken: O-C in NCC(O)CO[N+](=O)[O-] 406.2, O-H in O (water) 496.4
  formed: O-O in OO (hydrogen peroxide) 209.5, C-H in NCCCO[N+](=O)[O-] 419.0